# Bond dissociation enthalpies (calculated, isolated molecules, 298.15 K, some bonds left out, from a machine-learned potential, ±0.5 kcal/mol)

## CS(=O)(=O)COC(=O)C(N)[N+](=O)[O-]

bond: radicals formed; bond dissociation enthalpy (kcal/mol)
N-H: CS(=O)(=O)COC(=O)C([NH])[N+](=O)[O-] + hydrogen atom ([H]); 105.7
C-H: [CH2]S(=O)(=O)COC(=O)C(N)[N+](=O)[O-] + hydrogen atom ([H]); 104.2
C-O: CS(=O)(=O)C[O] + NC([C]=O)[N+](=O)[O-]; 99.8
C-H: CS(=O)(=O)[CH]OC(=O)C(N)[N+](=O)[O-] + hydrogen atom ([H]); 99.1
C-O: [CH2]S(C)(=O)=O + NC(C([O])=O)[N+](=O)[O-]; 89.8
C-N: CS(=O)(=O)COC(=O)[CH][N+](=O)[O-] + amino radical ([NH2]); 88.9
C-H: CS(=O)(=O)COC(=O)[C](N)[N+](=O)[O-] + hydrogen atom ([H]); 79.4
C-C: CS(=O)(=O)CO[C]=O + N[CH][N+](=O)[O-]; 73.4
C-S: methyl radical ([CH3]) + NC(C(=O)OC[S](=O)=O)[N+](=O)[O-]; 72.5
C-S: C[S](=O)=O + [CH2]OC(=O)C(N)[N+](=O)[O-]; 65.8
C-N: CS(=O)(=O)COC(=O)[CH]N + O=[N+][O-]; 38.0

## CSC(N)C(=O)OCBr

N-H: CSC([NH])C(=O)OCBr + hydrogen atom ([H]); 102.8
C-H: CSC(N)C(=O)O[CH]Br + hydrogen atom ([H]); 99.8
C-O: CSC(N)[C]=O + [O]CBr; 95.8
C-H: [CH2]SC(N)C(=O)OCBr + hydrogen atom ([H]); 95.1
C-C: CS[CH]N + O=[C]OCBr; 83.3
C-H: CS[C](N)C(=O)OCBr + hydrogen atom ([H]); 77.9
C-S: methyl radical ([CH3]) + NC([S])C(=O)OCBr; 75.9
C-N: CS[CH]C(=O)OCBr + amino radical ([NH2]); 71.8
C-Br: [CH2]OC(=O)C(N)SC + bromine atom ([Br]); 67.0
C-S: C[S] + N[CH]C(=O)OCBr; 52.2

## CSC(N)C(=O)OCC(=O)O

O-H: CSC(N)C(=O)OCC([O])=O + hydrogen atom ([H]); 111.4
C-O: CSC(N)C(=O)OC[C]=O + hydroxyl radical ([OH]); 109.2
N-H: CSC([NH])C(=O)OCC(=O)O + hydrogen atom ([H]); 103.2
C-O: CSC(N)[C]=O + [O]CC(=O)O; 101.9
C-H: [CH2]SC(N)C(=O)OCC(=O)O + hydrogen atom ([H]); 96.6
C-H: CSC(N)C(=O)O[CH]C(=O)O + hydrogen atom ([H]); 93.9
C-C: [CH2]OC(=O)C(N)SC + O=[C]O; 90.3
C-C: CS[CH]N + O=[C]OCC(=O)O; 85.5
C-H: CS[C](N)C(=O)OCC(=O)O + hydrogen atom ([H]); 80.2
C-S: methyl radical ([CH3]) + NC([S])C(=O)OCC(=O)O; 76.2
C-N: CS[CH]C(=O)OCC(=O)O + amino radical ([NH2]); 75.6
C-S: C[S] + N[CH]C(=O)OCC(=O)O; 54.7

## CSC(N)C(=O)OCC(C)(C)C

C-H: [CH2]C(C)(C)COC(=O)C(N)SC + hydrogen atom ([H]); 102.9
N-H: CSC([NH])C(=O)OCC(C)(C)C + hydrogen atom ([H]); 101.5
C-O: CSC(N)[C]=O + CC(C)(C)C[O]; 100.5
C-H: CSC(N)C(=O)O[CH]C(C)(C)C + hydrogen atom ([H]); 99.0
C-H: [CH2]SC(N)C(=O)OCC(C)(C)C + hydrogen atom ([H]); 95.0
C-C: [CH2]OC(=O)C(N)SC + tert-butyl radical (C[C](C)C); 88.3
C-C: CSC(N)C(=O)OC[C](C)C + methyl radical ([CH3]); 88.0
C-C: CS[CH]N + CC(C)(C)CO[C]=O; 83.5
C-H: CS[C](N)C(=O)OCC(C)(C)C + hydrogen atom ([H]); 80.0
C-S: methyl radical ([CH3]) + CC(C)(C)COC(=O)C(N)[S]; 75.4
C-N: CS[CH]C(=O)OCC(C)(C)C + amino radical ([NH2]); 74.4
C-S: C[S] + CC(C)(C)COC(=O)[CH]N; 55.2

## CSC(N)C(=O)OCC(C)C

N-H: CSC([NH])C(=O)OCC(C)C + hydrogen atom ([H]); 104.0
C-H: [CH2]C(C)COC(=O)C(N)SC + hydrogen atom ([H]); 102.5
C-O: CSC(N)[C]=O + CC(C)C[O]; 101.4
C-H: CSC(N)C(=O)O[CH]C(C)C + hydrogen atom ([H]); 99.1
C-H: CSC(N)C(=O)OC[C](C)C + hydrogen atom ([H]); 97.8
C-H: [CH2]SC(N)C(=O)OCC(C)C + hydrogen atom ([H]); 95.0
C-C: C[CH]COC(=O)C(N)SC + methyl radical ([CH3]); 90.2
C-C: [CH2]OC(=O)C(N)SC + isopropyl radical (C[CH]C); 89.5
C-C: CS[CH]N + CC(C)CO[C]=O; 83.9
C-H: CS[C](N)C(=O)OCC(C)C + hydrogen atom ([H]); 80.5
C-S: methyl radical ([CH3]) + CC(C)COC(=O)C(N)[S]; 75.9
C-N: CS[CH]C(=O)OCC(C)C + amino radical ([NH2]); 74.8
C-S: C[S] + CC(C)COC(=O)[CH]N; 55.6

## CSC(N)C(=O)OCC1CC1

C-H: CSC(N)C(=O)OCC1[CH]C1 + hydrogen atom ([H]); 109.0
C-H: CSC(N)C(=O)OC[C]1CC1 + hydrogen atom ([H]); 107.1
N-H: CSC([NH])C(=O)OCC1CC1 + hydrogen atom ([H]); 101.4
C-O: CSC(N)[C]=O + [O]CC1CC1; 100.5
C-C: [CH2]OC(=O)C(N)SC + [CH]1CC1; 99.2
C-H: CSC(N)C(=O)O[CH]C1CC1 + hydrogen atom ([H]); 97.7
C-H: [CH2]SC(N)C(=O)OCC1CC1 + hydrogen atom ([H]); 94.4
C-C: CS[CH]N + O=[C]OCC1CC1; 83.0
C-H: CS[C](N)C(=O)OCC1CC1 + hydrogen atom ([H]); 80.5
C-S: methyl radical ([CH3]) + NC([S])C(=O)OCC1CC1; 75.0
C-N: CS[CH]C(=O)OCC1CC1 + amino radical ([NH2]); 74.2
C-S: C[S] + N[CH]C(=O)OCC1CC1; 54.9

## CSC(N)C(=O)OCC=O

N-H: CSC([NH])C(=O)OCC=O + hydrogen atom ([H]); 101.5
C-O: CSC(N)[C]=O + [O]CC=O; 100.9
C-H: [CH2]SC(N)C(=O)OCC=O + hydrogen atom ([H]); 95.4
C-H: CSC(N)C(=O)O[CH]C=O + hydrogen atom ([H]); 91.8
C-H: CSC(N)C(=O)OC[C]=O + hydrogen atom ([H]); 89.6
C-C: CS[CH]N + O=[C]OCC=O; 85.5
C-C: [CH2]OC(=O)C(N)SC + formyl radical ([CH]=O); 81.5
C-H: CS[C](N)C(=O)OCC=O + hydrogen atom ([H]); 80.6
C-S: methyl radical ([CH3]) + NC([S])C(=O)OCC=O; 76.1
C-N: CS[CH]C(=O)OCC=O + amino radical ([NH2]); 74.0
C-S: C[S] + N[CH]C(=O)OCC=O; 54.4

## CSC(N)C(=O)OCCN

N-H: CSC([NH])C(=O)OCCN + hydrogen atom ([H]); 101.3
C-O: CSC(N)[C]=O + NCC[O]; 100.5
N-H: CSC(N)C(=O)OCC[NH] + hydrogen atom ([H]); 100.4
C-H: CSC(N)C(=O)O[CH]CN + hydrogen atom ([H]); 98.6
C-H: [CH2]SC(N)C(=O)OCCN + hydrogen atom ([H]); 95.2
C-H: CSC(N)C(=O)OC[CH]N + hydrogen atom ([H]); 89.2
C-N: [CH2]COC(=O)C(N)SC + amino radical ([NH2]); 86.8
C-C: [CH2]OC(=O)C(N)SC + [CH2]N; 83.1
C-C: CS[CH]N + NCCO[C]=O; 83.0
C-H: CS[C](N)C(=O)OCCN + hydrogen atom ([H]); 80.7
C-S: methyl radical ([CH3]) + NCCOC(=O)C(N)[S]; 75.1
C-N: CS[CH]C(=O)OCCN + amino radical ([NH2]); 74.0
C-S: C[S] + N[CH]C(=O)OCCN; 54.8